## Vibrations, calculated (gas phase, harmonic)

### CN([C@H]1CC[C@H]1NC(=O)c1nnno1)[C@@H]1C[C@H]2CCN[C@H]21, C13H20N6O2

Frequencies (harmonic, cm-1): 24, 29, 34, 58, 61, 66, 94, 124, 153, 166, 194, 211, 228, 243, 247, 297, 310, 327, 368, 385, 416, 466, 494, 517, 570, 598, 616, 658, 672, 688, 705, 715, 758, 793, 798, 814, 820, 852, 855, 880, 910, 912, 932, 951, 960, 967, 972, 976, 981, 1018, 1036, 1047, 1062, 1073, 1080, 1102, 1112, 1125, 1128, 1152, 1160, 1169, 1175, 1191, 1202, 1225, 1230, 1241, 1254, 1266, 1268, 1270, 1275, 1279, 1296, 1310, 1318, 1338, 1345, 1365, 1370, 1379, 1401, 1413, 1418, 1457, 1465, 1478, 1485, 1494, 1500, 1505, 1508, 1517, 1526, 1578, 1765, 2949, 2955, 2970, 3048, 3055, 3065, 3082, 3085, 3090, 3096, 3097, 3102, 3111, 3119, 3132, 3143, 3144, 3155, 3510, 3533
Zero-point energy: 901 kJ/mol
Entropy at 298.15 K (vibrations below 60 cm^-1 counted as 60): 593.0 J/(mol K)
Rotational constants (GHz): 0.562, 0.154, 0.135

### CN([C@H]1C[C@H]2CCN[C@H]21)[C@H]1CC[C@H]1NC(=O)c1nnno1, C13H20N6O2

Frequencies (harmonic, cm-1): 24, 37, 46, 56, 63, 81, 104, 129, 152, 156, 186, 217, 224, 233, 246, 291, 324, 326, 351, 386, 428, 470, 493, 523, 602, 624, 635, 660, 685, 693, 702, 706, 716, 770, 802, 811, 835, 849, 852, 901, 908, 911, 933, 937, 948, 954, 970, 982, 1016, 1028, 1035, 1043, 1051, 1071, 1082, 1095, 1113, 1122, 1147, 1158, 1164, 1178, 1189, 1201, 1206, 1234, 1243, 1251, 1260, 1268, 1269, 1276, 1278, 1285, 1303, 1312, 1317, 1327, 1333, 1361, 1368, 1373, 1400, 1404, 1423, 1454, 1462, 1482, 1485, 1498, 1502, 1508, 1511, 1512, 1525, 1571, 1771, 2948, 2964, 2973, 3042, 3048, 3063, 3074, 3077, 3082, 3093, 3099, 3100, 3107, 3118, 3136, 3138, 3145, 3152, 3502, 3515
Zero-point energy: 902 kJ/mol
Entropy at 298.15 K (vibrations below 60 cm^-1 counted as 60): 587.8 J/(mol K)
Rotational constants (GHz): 0.366, 0.305, 0.199

### CN([C@H]1CC[C@H]2CCC[C@@H]2CNC1)[C@H]1CCCC[C@@H]1P(C)C, C19H37N2P

Frequencies (harmonic, cm-1): 27, 32, 52, 59, 74, 84, 106, 121, 148, 162, 201, 203, 213, 220, 234, 241, 265, 266, 281, 290, 307, 316, 321, 336, 346, 360, 380, 400, 434, 436, 456, 461, 476, 494, 510, 541, 562, 618, 630, 687, 714, 719, 749, 756, 802, 811, 829, 850, 853, 864, 882, 889, 892, 898, 916, 925, 938, 944, 954, 964, 973, 982, 1000, 1002, 1029, 1040, 1055, 1063, 1072, 1079, 1084, 1092, 1106, 1115, 1121, 1130, 1134, 1150, 1157, 1176, 1183, 1193, 1207, 1220, 1232, 1239, 1245, 1260, 1277, 1285, 1290, 1295, 1298, 1302, 1305, 1315, 1318, 1325, 1328, 1340, 1347, 1351, 1355, 1358, 1365, 1371, 1376, 1380, 1387, 1390, 1397, 1400, 1414, 1416, 1432, 1458, 1464, 1473, 1475, 1482, 1486, 1488, 1489, 1492, 1494, 1496, 1496, 1500, 1505, 1507, 1511, 1515, 1517, 1524, 2948, 2955, 2959, 2972, 2988, 3000, 3006, 3009, 3014, 3015, 3017, 3019, 3020, 3023, 3025, 3040, 3043, 3049, 3052, 3054, 3054, 3064, 3070, 3071, 3078, 3085, 3086, 3088, 3090, 3101, 3103, 3104, 3105, 3128, 3129, 3153, 3566
Zero-point energy: 1429 kJ/mol
Entropy at 298.15 K (vibrations below 60 cm^-1 counted as 60): 655.4 J/(mol K)
Rotational constants (GHz): 0.439, 0.146, 0.128

### CN([C@H]1CC[C@H]2CCC[C@@H]2CNC1)[C@@H]1CCCC[C@H]1P(C)C, C19H37N2P

Frequencies (harmonic, cm-1): 23, 36, 48, 69, 93, 101, 105, 130, 142, 163, 188, 193, 209, 216, 224, 226, 237, 250, 256, 274, 275, 294, 301, 328, 341, 349, 362, 388, 416, 425, 442, 458, 496, 500, 545, 551, 557, 618, 630, 680, 681, 727, 740, 780, 790, 809, 815, 825, 841, 859, 866, 875, 882, 902, 908, 924, 939, 948, 959, 960, 964, 972, 991, 1005, 1009, 1030, 1050, 1055, 1060, 1067, 1070, 1105, 1108, 1113, 1118, 1125, 1129, 1147, 1153, 1170, 1180, 1197, 1209, 1215, 1227, 1231, 1250, 1257, 1267, 1284, 1291, 1295, 1299, 1302, 1307, 1315, 1321, 1325, 1330, 1341, 1348, 1349, 1355, 1358, 1364, 1369, 1373, 1377, 1381, 1388, 1390, 1397, 1405, 1411, 1422, 1458, 1462, 1472, 1478, 1482, 1484, 1486, 1488, 1490, 1492, 1494, 1497, 1499, 1502, 1506, 1509, 1514, 1519, 1535, 2950, 2984, 2999, 3002, 3004, 3007, 3010, 3014, 3016, 3018, 3020, 3026, 3029, 3030, 3032, 3035, 3037, 3041, 3045, 3053, 3062, 3068, 3070, 3075, 3080, 3086, 3088, 3092, 3103, 3106, 3109, 3112, 3114, 3116, 3137, 3143, 3572
Zero-point energy: 1427 kJ/mol
Entropy at 298.15 K (vibrations below 60 cm^-1 counted as 60): 658.6 J/(mol K)
Rotational constants (GHz): 0.489, 0.130, 0.119